Calculated reaction energies (isolated molecules, 298.15 K, ±3 kJ/mol):

| reaction | type | ΔH (kJ/mol) | ΔG (kJ/mol) |
| --- | --- | --- | --- |
| C#CCCC=S + [H][H] (hydrogen) ⇌ C=CCCC=S | hydrogenation of the C#C bond to C=C | -168.1 | -131.8 |
| C#CCCC=S + ClCl (chlorine) ⇌ C#CCC(Cl)C=S + Cl (hydrogen chloride) | chlorination of a saturated carbon | -117.7 | -115.3 |
| C#CCCC=S + C (methane) ⇌ C#CCC (ethylacetylene) + CC=S | exchange of groups with methane | 7.7 | 0.2 |
| C#CCCC=S + ClCl (chlorine) ⇌ C#CC(Cl)CC=S + Cl (hydrogen chloride) | chlorination of a saturated carbon | -107.7 | -105.5 |
| CC(=O)OC1COC(Cl)C1 + O (water) ⇌ CC(=O)O (acetic acid) + OC1COC(Cl)C1 | hydrolysis of the C(=O)-O bond | 10.8 | 5.1 |
| CC(=O)OC1COC(Cl)C1 + C (methane) ⇌ CC (ethane) + O=COC1COC(Cl)C1 | exchange of groups with methane | 42.9 | 42.0 |
| CC(=O)OC1COC(Cl)C1 + ClCl (chlorine) ⇌ O=C(CCl)OC1COC(Cl)C1 + Cl (hydrogen chloride) | chlorination of a saturated carbon | -94.4 | -90.2 |
| CC(=O)OC1COC(Cl)C1 + O (water) ⇌ CC(=O)OC1COC(O)C1 + Cl (hydrogen chloride) | exchange of chlorine for hydroxyl | -0.3 | 1.9 |
| O=CC(COC(F)(F)F)C1CCC1 + ClCl (chlorine) ⇌ O=CC(COC(F)(F)F)C1CC(Cl)C1 + Cl (hydrogen chloride) | chlorination of a saturated carbon | -133.0 | -128.6 |
| O=CC(COC(F)(F)F)C1CCC1 + OO (hydrogen peroxide) ⇌ O=C(O)C(COC(F)(F)F)C1CCC1 + O (water) | oxidation of the C(=O)-H group with hydrogen peroxide | -372.7 | -364.1 |
| O=CC(COC(F)(F)F)C1CCC1 + [H][H] (hydrogen) ⇌ CCCCC(C=O)COC(F)(F)F | opening of the four-membered ring with hydrogen | -144.2 | -112.6 |
| O=CC(COC(F)(F)F)C1CCC1 + CO (methanol) ⇌ COC(O)C(COC(F)(F)F)C1CCC1 | addition of methanol to the carbonyl group | -52.0 | 6.0 |